**Electron affinities of radicals (calculated, gas phase, 298.15 K, ±0.5 kcal/mol)**

radical	anion	electron affinity (kcal/mol)
O=C1[CH]C(F)CCN1F	O=C1[CH-]C(F)CCN1F	58.4
[CH2]S(=O)(=O)c1ccc(Br)cc1C	[CH2-]S(=O)(=O)c1ccc(Br)cc1C	60.0